**Computed enthalpies of isomers of C7H13BN4O3 (isolated molecules, 298.15 K, ±1 kJ/mol)**

isomer	enthalpy above the lowest of these (kJ/mol)
OB(O)[C@H]([C@@H]1CCCOC1)n1cnnn1	0.0
OB(O)[C@H]([C@H]1CCCOC1)n1cnnn1	3.0